**Proton affinities of CP(C)C1(Br)Cc2cnnnc2CC(CCO)C1 (computed, gas phase, 298.15 K, from a machine-learned potential, ±0.7 kcal/mol)**

ion formed	atom	proton affinity (kcal/mol)
CP(C)C1(Br)Cc2cnn[nH+]c2CC(CCO)C1	N	227.5
C[PH+](C)C1(Br)Cc2cnnnc2CC(CCO)C1	P	226.2
CP(C)C1(Br)Cc2cn[nH+]nc2CC(CCO)C1	N	225.2
CP(C)C1(Br)Cc2c[nH+]nnc2CC(CCO)C1	N	220.5